# Calculated reaction energies (isolated molecules, 298.15 K, ±3 kJ/mol)

reaction	reaction enthalpy (kJ/mol)
Cc1snnc1NC(=O)CB(O)O + methane, C → CCB(O)O + Cc1snnc1NC=O	74
Cc1snnc1NC(=O)CB(O)O + methane, C → CB(O)O + CC(=O)Nc1nnsc1C	29
Cc1snnc1NC(=O)CB(O)O + chlorine, ClCl → O=C(CB(O)O)Nc1nnsc1CCl + hydrogen chloride, Cl	-106
Cc1snnc1NC(=O)CB(O)O + chlorine, ClCl → Cc1snnc1NC(=O)C(Cl)B(O)O + hydrogen chloride, Cl	-104
Cc1snnc1NC(=O)CB(O)O + water, O → Cc1snnc1N + O=C(O)CB(O)O	12
ClC#Cc1ccccc1 + chlorine, ClCl → ClC#Cc1cccc(Cl)c1 + hydrogen chloride, Cl	-121
ClC#Cc1ccccc1 + hydrogen, [H][H] → ClC=Cc1ccccc1	-200
ClC#Cc1ccccc1 + nitric acid, O[N+](=O)[O-] → O=[N+]([O-])c1cccc(C#CCl)c1 + water, O	-123
ClC#Cc1ccccc1 + nitric acid, O[N+](=O)[O-] → O=[N+]([O-])c1ccc(C#CCl)cc1 + water, O	-125
ClC#Cc1ccccc1 + chlorine, ClCl → ClC#Cc1ccc(Cl)cc1 + hydrogen chloride, Cl	-122
ClC#Cc1ccccc1 + methane, C → chloroacetylene, C#CCl + toluene, Cc1ccccc1	35